**Enthalpies of isomers (calculated, gas phase, 298.15 K)**

C9H16N4O3S (±0.3 kcal/mol):

| isomer | ΔH relative to the lowest isomer listed (kcal/mol) |
| --- | --- |
| NS(=O)(=O)[C@H]1CCCC[C@@H]1CNc1cnno1 | 0.0 |
| NS(=O)(=O)[C@H]1CCCC[C@H]1CNc1cnno1 | 2.9 |

C14H26N2S (±0.7 kcal/mol):

| isomer | ΔH relative to the lowest isomer listed (kcal/mol) |
| --- | --- |
| CC(C)(C)[C@]12CNCS[C@H]1C[C@H]1CNCC[C@@H]12 | 7.1 |
| CN(C)[C@]1(N)CC[C@H]2CC[C@H]3[C@@H](S)CCC[C@@]231 | 9.9 |
| C(CC1CCSCC1)CN1CCC[C@H]2CN[C@@H]21 | 31.9 |
| CN(C1CCCCC1)[C@H]1C[C@H]2CSCC[C@H]2N1 | 0.0 |